Computed enthalpies of homolysis (isolated molecules, 298.15 K, ±0.6 kcal/mol):

**CSC1CCN(OC(C)=O)C(=O)C1**

bond	radicals formed	enthalpy of homolysis (kcal/mol)
C-H	CSC1[CH]CN(OC(C)=O)C(=O)C1 + hydrogen atom ([H])	99.1
C-H	[CH2]C(=O)ON1CCC(SC)CC1=O + hydrogen atom ([H])	98.5
C-C	CSC1CCN(O[C]=O)C(=O)C1 + methyl radical ([CH3])	94.8
C-H	CSC1[CH]C(=O)N(OC(C)=O)CC1 + hydrogen atom ([H])	93.9
C-H	[CH2]SC1CCN(OC(C)=O)C(=O)C1 + hydrogen atom ([H])	93.0
C-H	CSC1C[CH]N(OC(C)=O)C(=O)C1 + hydrogen atom ([H])	92.4
C-H	CS[C]1CCN(OC(C)=O)C(=O)C1 + hydrogen atom ([H])	91.9
C-S	methyl radical ([CH3]) + CC(=O)ON1CCC([S])CC1=O	73.1
C-O	CSC1CCN([O])C(=O)C1 + acetyl radical (C[C]=O)	71.7
C-S	C[S] + CC(=O)ON1CC[CH]CC1=O	71.1
N-O	CSC1CC[N]C(=O)C1 + CC([O])=O	59.5

**C=CC=C(CC=C)C(=O)COC**

bond	radicals formed	enthalpy of homolysis (kcal/mol)
C-C	vinyl radical ([CH]=C) + [CH]=C(CC=C)C(=O)COC	116.1
C-H	[CH]=CC=C(CC=C)C(=O)COC + hydrogen atom ([H])	112.5
C-H	[CH]=CCC(=CC=C)C(=O)COC + hydrogen atom ([H])	111.3
C-H	C=[C]CC(=CC=C)C(=O)COC + hydrogen atom ([H])	107.6
C-H	C=C[C]=C(CC=C)C(=O)COC + hydrogen atom ([H])	101.6
C-H	[CH2]OCC(=O)C(=CC=C)CC=C + hydrogen atom ([H])	96.6
C-H	C=[C]C=C(CC=C)C(=O)COC + hydrogen atom ([H])	96.2
C-C	C=CC=[C]CC=C + COC[C]=O	94.4
C-H	C=CC=C(CC=C)C(=O)[CH]OC + hydrogen atom ([H])	87.6
C-C	C=CC=[C]C(=O)COC + allyl radical ([CH2]C=C)	86.0
C-C	[CH2]C(=CC=C)C(=O)COC + vinyl radical ([CH]=C)	84.9
C-O	C=CC=C(CC=C)C(=O)C[O] + methyl radical ([CH3])	83.3
C-O	[CH2]C(=O)C(=CC=C)CC=C + methoxy radical (C[O])	78.2
C-H	C=C[CH]C(=CC=C)C(=O)COC + hydrogen atom ([H])	78.1
C-C	C=CC=C([C]=O)CC=C + [CH2]OC	77.7

**CCOc1sc(C(N)=O)c2c(C(N)=O)ccc(Cl)c12**

bond	radicals formed	enthalpy of homolysis (kcal/mol)
C-H	CCOc1sc(C(N)=O)c2c(C(N)=O)c[c]c(Cl)c12 + hydrogen atom ([H])	115.0
C-H	CCOc1sc(C(N)=O)c2c(C(N)=O)[c]cc(Cl)c12 + hydrogen atom ([H])	112.1
N-H	CCOc1sc(C(N)=O)c2c(C([NH])=O)ccc(Cl)c12 + hydrogen atom ([H])	111.5
N-H	CCOc1sc(C([NH])=O)c2c(C(N)=O)ccc(Cl)c12 + hydrogen atom ([H])	108.4
C-H	[CH2]COc1sc(C(N)=O)c2c(C(N)=O)ccc(Cl)c12 + hydrogen atom ([H])	103.4
C-O	CC[O] + NC(=O)c1ccc(Cl)c2[c]sc(C(N)=O)c12	102.2
C-N	CCOc1sc(C(N)=O)c2c([C]=O)ccc(Cl)c12 + amino radical ([NH2])	98.5
C-H	C[CH]Oc1sc(C(N)=O)c2c(C(N)=O)ccc(Cl)c12 + hydrogen atom ([H])	96.9
C-C	CCOc1sc(C(N)=O)c2[c]ccc(Cl)c12 + N[C]=O	95.7
C-Cl	CCOc1sc(C(N)=O)c2c(C(N)=O)cc[c]c12 + chlorine atom ([Cl])	95.6
C-N	CCOc1sc([C]=O)c2c(C(N)=O)ccc(Cl)c12 + amino radical ([NH2])	95.3
C-C	CCOc1s[c]c2c(C(N)=O)ccc(Cl)c12 + N[C]=O	93.8
C-C	methyl radical ([CH3]) + [CH2]Oc1sc(C(N)=O)c2c(C(N)=O)ccc(Cl)c12	90.2
C-O	ethyl radical ([CH2]C) + NC(=O)c1ccc(Cl)c2c([O])sc(C(N)=O)c12	43.1

**CC(=O)Nc1cocc1Cc1ccccc1**

bond	radicals formed	enthalpy of homolysis (kcal/mol)
C-H	CC(=O)Nc1[c]occ1Cc1ccccc1 + hydrogen atom ([H])	121.4
C-H	CC(=O)Nc1co[c]c1Cc1ccccc1 + hydrogen atom ([H])	119.7
C-N	CC([NH])=O + [c]1cocc1Cc1ccccc1	117.7
C-H	CC(=O)Nc1cocc1Cc1cc[c]cc1 + hydrogen atom ([H])	113.1
C-H	CC(=O)Nc1cocc1Cc1c[c]ccc1 + hydrogen atom ([H])	112.7
C-H	CC(=O)Nc1cocc1Cc1[c]cccc1 + hydrogen atom ([H])	112.6
C-C	CC(=O)Nc1[c]coc1 + benzyl radical ([CH2]c1ccccc1)	100.4
C-H	[CH2]C(=O)Nc1cocc1Cc1ccccc1 + hydrogen atom ([H])	97.7
N-H	CC(=O)[N]c1cocc1Cc1ccccc1 + hydrogen atom ([H])	94.8
C-C	[CH2]c1cocc1NC(C)=O + phenyl radical ([c]1ccccc1)	93.1
C-C	methyl radical ([CH3]) + O=[C]Nc1cocc1Cc1ccccc1	89.7
C-H	CC(=O)Nc1cocc1[CH]c1ccccc1 + hydrogen atom ([H])	84.4
C-N	acetyl radical (C[C]=O) + [NH]c1cocc1Cc1ccccc1	83.2

**COP(=O)(OC)Oc1ncccc1OC(C)=O**

bond	radicals formed	enthalpy of homolysis (kcal/mol)
C-H	COP(=O)(OC)Oc1ncc[c]c1OC(C)=O + hydrogen atom ([H])	114.4
C-H	COP(=O)(OC)Oc1nc[c]cc1OC(C)=O + hydrogen atom ([H])	114.3
O-P	methoxy radical (C[O]) + CO[P](=O)Oc1ncccc1OC(C)=O	112.4
C-H	COP(=O)(OC)Oc1n[c]ccc1OC(C)=O + hydrogen atom ([H])	109.2
C-O	COP([O])(=O)OC + CC(=O)Oc1[c]nccc1	105.6
C-O	COP(=O)(OC)Oc1[c]cccn1 + CC([O])=O	101.0
C-H	[CH2]OP(=O)(OC)Oc1ncccc1OC(C)=O + hydrogen atom ([H])	100.8
C-H	[CH2]C(=O)Oc1cccnc1OP(=O)(OC)OC + hydrogen atom ([H])	99.7
C-C	COP(=O)(OC)Oc1ncccc1O[C]=O + methyl radical ([CH3])	96.3
O-P	CO[P](=O)OC + CC(=O)Oc1cccnc1[O]	95.1
C-O	methyl radical ([CH3]) + COP([O])(=O)Oc1ncccc1OC(C)=O	92.8
C-O	COP(=O)(OC)Oc1ncccc1[O] + acetyl radical (C[C]=O)	76.0

**Cc1ccc(C(C)C(=O)O)cc1**

bond	radicals formed	enthalpy of homolysis (kcal/mol)
C-H	Cc1c[c]c(C(C)C(=O)O)cc1 + hydrogen atom ([H])	112.7
C-H	Cc1[c]cc(C(C)C(=O)O)cc1 + hydrogen atom ([H])	112.5
O-H	Cc1ccc(C(C)C([O])=O)cc1 + hydrogen atom ([H])	109.5
C-O	Cc1ccc(C(C)[C]=O)cc1 + hydroxyl radical ([OH])	109.2
C-C	methyl radical ([CH3]) + CC(C(=O)O)c1cc[c]cc1	103.5
C-H	[CH2]C(C(=O)O)c1ccc(C)cc1 + hydrogen atom ([H])	102.5
C-C	Cc1cc[c]cc1 + C[CH]C(=O)O	94.8
C-H	[CH2]c1ccc(C(C)C(=O)O)cc1 + hydrogen atom ([H])	89.5
C-H	C[C](C(=O)O)c1ccc(C)cc1 + hydrogen atom ([H])	89.4
C-C	C[CH]c1ccc(C)cc1 + O=[C]O	79.1
C-C	Cc1ccc([CH]C(=O)O)cc1 + methyl radical ([CH3])	73.0